Calculated tautomers (isolated molecules, 298.15 K, from a machine-learned potential, ±1.7 kJ/mol)

{"tautomer_a": "CSCN=C(O)NCBr", "tautomer_b": "CSCNC(=O)NCBr", "delta_h_a_to_b_kj_per_mol": -57, "delta_g_a_to_b_kj_per_mol": -60, "b_at_equilibrium": ">99"}
{"tautomer_a": "CSCNC(O)=NCBr", "tautomer_b": "CSCNC(=O)NCBr", "delta_h_a_to_b_kj_per_mol": -59, "delta_g_a_to_b_kj_per_mol": -60, "b_at_equilibrium": ">99"}